Heats of reaction, computed (isolated molecules, 298.15 K, machine-learned potential, ±0.7 kcal/mol):

reaction: ΔH (kcal/mol); ΔG (kcal/mol)
CN(CC=O)C(=O)CC#N + water (O) -> CN(CC(O)O)C(=O)CC#N: -9.7; 2.7
CN(CC=O)C(=O)CC#N + methane (C) -> CCC#N + CN(C=O)CC=O: 3.5; 1.6
CN(CC=O)C(=O)CC#N + chlorine (ClCl) -> N#CCC(=O)N(CCl)CC=O + hydrogen chloride (Cl): -28.9; -27.9
CN(CC=O)C(=O)CC#N + methanol (CO) -> COC(O)CN(C)C(=O)CC#N: -15.2; -1.3